Proton affinities, calculated (isolated molecules, 298.15 K, machine-learned potential, ±1.8 kJ/mol):

C=CC(F)OC=CS

ion formed	atom	proton affinity (kJ/mol)
C=CC(F)OC=C[SH2+]	S	792.1
C=CC(F)[OH+]C=CS	O	770.7

O=CCO

ion formed	atom	proton affinity (kJ/mol)
OCC=[OH+]	O	781.0
O=CC[OH2+]	O	759.3